**Effects of one substituent, computed (gas phase, 298.15 K, ±0.5 kcal/mol)**

Bond dissociation enthalpy

substituent	molecule	product	bond dissociation enthalpy (kcal/mol)
acetamido	CC(=O)NC(C)(C)CN(C)C	[CH2]C(C)(CN(C)C)NC(C)=O + [H]	101.1
carbamoyl	CN(C)CC(C)(C)C(N)=O	[CH2]C(C)(CN(C)C)C(N)=O + [H]	101.7
hydroxy	CN(C)CC(C)(C)O	[CH2]C(C)(O)CN(C)C + [H]	103.1
dimethylamino	CN(C)CC(C)(C)N(C)C	[CH2]C(C)(CN(C)C)N(C)C + [H]	102.0
cyano	CN(C)CC(C)(C)C#N	[CH2]C(C)(C#N)CN(C)C + [H]	103.6

substituent	molecule	product	bond dissociation enthalpy (kcal/mol)
formyl	C=CCNC(=O)NCC=O	C=CCNC(=O)N[CH]C=O + [H]	78.4
aminomethyl	C=CCNC(=O)NCCN	C=CCNC(=O)N[CH]CN + [H]	93.0
acetamido	C=CCNC(=O)NCNC(C)=O	C=CCNC(=O)N[CH]NC(C)=O + [H]	95.0
chloro	C=CCNC(=O)NCCl	C=CCNC(=O)N[CH]Cl + [H]	96.0
tert-butyl	C=CCNC(=O)NCC(C)(C)C	C=CCNC(=O)N[CH]C(C)(C)C + [H]	94.8

Proton affinity

substituent	molecule	product	proton affinity (kcal/mol)
methylthio	C=CCC(=O)SC	C=CCC(=[OH+])SC	203.8
2-hydroxyethyl	C=CCC(=O)CCO	C=CCC(=[OH+])CCO	207.1
H	C=CCC=O	C=CCC=[OH+]	191.2
propargyl	C#CCC(=O)CC=C	C#CCC(=[OH+])CC=C	199.7
benzyl	C=CCC(=O)Cc1ccccc1	C=CCC(=[OH+])Cc1ccccc1	205.7